**Conformers of c1ccc(SCN2CCNC2)cc1 (calculated, isolated molecules, atoms numbered as in the SMILES, hydrogens last, ±0.4 kJ/mol)**

conformer  shape                                                   ΔE (kJ/mol)
1          C3-C4-S5-C6 122°; C4-S5-C6-N7 -89°; S5-C6-N7-C8 -64°    0.00
2          C3-C4-S5-C6 -158°; C4-S5-C6-N7 -78°; S5-C6-N7-C8 -180°  3.55
3          C3-C4-S5-C6 -81°; C4-S5-C6-N7 -179°; S5-C6-N7-C8 -63°   7.30
4          C3-C4-S5-C6 123°; C4-S5-C6-N7 -89°; S5-C6-N7-C8 -175°   9.32
5          C3-C4-S5-C6 121°; C4-S5-C6-N7 -89°; S5-C6-N7-C8 70°     9.51